Geometry (calculated, isolated molecules, Å, at the energy minimum)

24
C10H12O2
H -1.201 0.618 -1.661
C 3.714 0.265 1.035
H 3.892 1.338 1.059
C -1.944 -0.930 0.358
H 1.572 1.666 1.948
C 1.274 0.786 1.392
H 2.590 -1.803 -0.330
O -2.656 0.134 -0.256
H -2.073 -1.849 -0.224
H -3.741 1.982 -1.399
C -0.479 -0.633 0.525
H -0.822 1.147 1.670
H 0.196 -2.322 -0.608
C -2.260 0.350 -1.588
H -2.422 -1.068 1.326
H -2.426 -0.539 -2.207
O -3.035 1.837 -3.286
H 4.068 -0.149 1.980
C -0.073 0.494 1.241
H 4.316 -0.166 0.238
C 2.256 -0.038 0.838
C 0.494 -1.451 -0.038
C -3.085 1.487 -2.134
C 1.846 -1.158 0.119

Structure: Cc1ccc(COCC=O)cc1